Boat cut from silicon, H22Si12, heated, 1.5 ps at each temperature, calculated:

temperature (K)	bonds left from before heating	pieces	outcome
300	100%	1	holds its shape
700	100%	1	holds its shape
1100	100%	1	bends but holds
1600	100%	1	bends but holds
2200	100%	1	bends but holds

Relaxed (Å):
Si (-5.27, 0.01, -0.01); Si (-3.94, -1.32, -1.39); Si (-3.94, 1.38, 1.33); Si (-2.63, 0.04, -2.75); Si (-2.63, 2.74, -0.03); Si (-1.30, 1.38, -1.38); Si (-0.05, -0.02, 0.02); Si (1.27, -1.39, -1.33); Si (1.27, 1.32, 1.39); Si (2.59, -0.03, -2.69); Si (2.59, 2.68, 0.03); Si (3.92, 1.34, -1.34); H (-6.10, 0.88, -0.88); H (-6.17, -0.83, 0.81); H (-4.78, -2.23, -2.21); H (-3.04, -2.16, -0.55); H (-4.78, 2.19, 2.23); H (-3.05, 0.53, 2.16); H (-1.76, -0.78, -3.63); H (-3.50, 0.88, -3.60); H (-1.76, 3.62, 0.79); H (-3.50, 3.60, -0.86); H (-0.36, 2.19, -2.19); H (-0.99, -0.83, 0.83); H (0.40, -2.26, -2.15); H (2.15, -2.25, -0.49); H (0.41, 2.15, 2.26); H (2.15, 0.49, 2.24); H (3.44, -0.85, -3.58); H (1.70, 0.81, -3.52); H (3.44, 3.58, 0.84); H (1.71, 3.52, -0.82); H (4.76, 0.47, -0.48); H (4.82, 2.17, -2.17)

---

Pyramid cut from germanium, Ge23H28, heated, 1.5 ps at each temperature:

temperature (K): 300, 700, 1100, 1600, 2200
bonds left from before heating: 100%, 100%, 100%, 100%, 100%
pieces: 1, 1, 1, 1, 1
outcome: holds its shape, holds its shape, holds its shape, holds its shape, holds its shape

Relaxed (Å):
Ge -5.44 2.81 2.98
Ge -4.17 -1.31 4.09
Ge -3.67 1.93 1.60
Ge -4.20 4.18 4.52
Ge -2.86 -2.69 5.56
Ge -2.68 0.11 2.86
Ge -2.78 2.77 5.87
Ge -2.82 5.43 2.98
Ge -1.51 -4.08 4.13
Ge -0.85 -0.90 1.64
Ge -1.47 -1.42 7.08
Ge -1.39 1.39 4.46
Ge -1.94 3.66 1.60
Ge 0.08 -2.72 2.94
Ge 0.04 -0.03 5.80
Ge -0.12 2.68 2.85
Ge 1.46 -1.46 4.45
Ge 0.89 0.84 1.64
Ge 1.43 1.49 7.07
Ge 1.32 4.17 4.07
Ge 2.72 -0.08 2.93
Ge 2.71 2.86 5.54
Ge 4.09 1.52 4.10
H -6.42 3.66 2.17
H -6.22 1.69 3.66
H -5.01 -2.20 3.17
H -5.12 -0.41 4.88
H -4.11 1.53 0.19
H -5.09 5.07 5.39
H -3.79 -3.59 6.38
H -1.90 3.63 6.77
H -3.64 1.88 6.77
H -1.70 6.20 3.68
H -3.67 6.42 2.18
H -2.42 -4.83 3.15
H -0.74 -5.12 4.94
H -1.24 -1.31 0.22
H -2.36 -0.54 7.96
H -0.71 -2.39 7.98
H -1.54 4.10 0.19
H 0.97 -3.59 2.05
H 2.33 -2.32 5.38
H 1.30 1.23 0.22
H 0.56 2.38 7.95
H 2.40 0.72 7.97
H 0.43 5.13 4.86
H 2.20 5.00 3.14
H 3.59 -0.98 2.04
H 3.60 3.80 6.36
H 5.13 0.75 4.91
H 4.82 2.43 3.12